Torsional energies, calculated (isolated molecules, the rest relaxed at each angle, atoms numbered as in the SMILES, hydrogens last, ±0.004 eV):

C=Cc1cccc(C(F)(F)F)c1:

{"c1_c2_c3_c4_angle_degrees": 0, "relative_energy_ev": 0.001}
{"c1_c2_c3_c4_angle_degrees": 60, "relative_energy_ev": 0.087}
{"c1_c2_c3_c4_angle_degrees": 120, "relative_energy_ev": 0.085}
{"c1_c2_c3_c4_angle_degrees": 180, "relative_energy_ev": 0.000}
{"c1_c2_c3_c4_angle_degrees": 240, "relative_energy_ev": 0.085}
{"c1_c2_c3_c4_angle_degrees": 300, "relative_energy_ev": 0.087}

O=C1CC[C@@H](C(F)(F)F)N1:

{"c4_c5_c6_f7_angle_degrees": 0, "relative_energy_ev": 0.199}
{"c4_c5_c6_f7_angle_degrees": 60, "relative_energy_ev": 0.000}
{"c4_c5_c6_f7_angle_degrees": 120, "relative_energy_ev": 0.201}
{"c4_c5_c6_f7_angle_degrees": 180, "relative_energy_ev": 0.000}
{"c4_c5_c6_f7_angle_degrees": 240, "relative_energy_ev": 0.200}
{"c4_c5_c6_f7_angle_degrees": 300, "relative_energy_ev": 0.001}

N#CC[C@@H]1C(=O)OC[C@@H]1C(F)F:

{"c8_c9_c10_f11_angle_degrees": 0, "relative_energy_ev": 0.285}
{"c8_c9_c10_f11_angle_degrees": 60, "relative_energy_ev": 0.115}
{"c8_c9_c10_f11_angle_degrees": 120, "relative_energy_ev": 0.229}
{"c8_c9_c10_f11_angle_degrees": 180, "relative_energy_ev": 0.000}
{"c8_c9_c10_f11_angle_degrees": 240, "relative_energy_ev": 0.224}
{"c8_c9_c10_f11_angle_degrees": 300, "relative_energy_ev": 0.082}

C#CC/C=C/C=C:

{"c2_c3_c4_c5_angle_degrees": 0, "relative_energy_ev": 0.000}
{"c2_c3_c4_c5_angle_degrees": 60, "relative_energy_ev": 0.113}
{"c2_c3_c4_c5_angle_degrees": 120, "relative_energy_ev": 0.026}
{"c2_c3_c4_c5_angle_degrees": 180, "relative_energy_ev": 0.094}
{"c2_c3_c4_c5_angle_degrees": 240, "relative_energy_ev": 0.026}
{"c2_c3_c4_c5_angle_degrees": 300, "relative_energy_ev": 0.113}

c1ccc(Cc2cc[nH]n2)cc1:

{"c4_c5_c6_c7_angle_degrees": 0, "relative_energy_ev": 0.023}
{"c4_c5_c6_c7_angle_degrees": 60, "relative_energy_ev": 0.000}
{"c4_c5_c6_c7_angle_degrees": 120, "relative_energy_ev": 0.051}
{"c4_c5_c6_c7_angle_degrees": 180, "relative_energy_ev": 0.083}
{"c4_c5_c6_c7_angle_degrees": 240, "relative_energy_ev": 0.051}
{"c4_c5_c6_c7_angle_degrees": 300, "relative_energy_ev": 0.000}